Bonds broken and formed (calculated, gas phase, 298.15 K, bond dissociation enthalpies in kJ/mol, ±3 kJ/mol)

C#Cc1cc(C(C)C)cc(OC)n1 + CCl -> CC(C)C + C#Cc1cc(Cl)cc(OC)n1
Broken: C-C in C#Cc1cc(C(C)C)cc(OC)n1 426, C-Cl in CCl 350
Formed: C-C in CC(C)C 369, C-Cl in C#Cc1cc(Cl)cc(OC)n1 403
ΔH = 776 - 772 = 4 kJ/mol